# Geometry (calculated, isolated molecules, Å, at the energy minimum)

31
C13H15FO2
F -3.116 0.083 -0.204
O -4.289 -2.229 -0.277
H -0.697 -3.670 0.279
C 3.089 3.452 1.141
H 4.045 3.973 1.200
H -5.324 -3.749 -1.242
C -1.957 -1.980 0.030
C 1.849 1.592 0.056
C -5.433 -3.084 -0.390
C 0.418 -0.455 0.233
C -3.138 -2.878 -0.079
H 1.002 2.199 -0.256
C -0.818 0.169 0.059
C 0.448 -1.851 0.322
H 3.643 2.018 -1.965
H -0.912 1.244 0.009
H 2.544 -0.295 0.607
H 1.395 -2.353 0.465
H -5.551 -3.678 0.512
H 3.917 1.590 0.471
O -3.059 -4.080 -0.000
C -1.971 -0.586 -0.041
H 2.831 3.091 2.135
H 2.819 3.538 -1.612
H 2.331 4.176 0.837
C -0.716 -2.592 0.219
C 3.563 2.829 -1.243
H 4.522 3.345 -1.195
H -6.275 -2.417 -0.527
C 3.162 2.305 0.135
C 1.677 0.292 0.321

Structure: COC(=O)c1ccc(/C=C/C(C)C)cc1F

24
C7H12F3NO
O 1.866 0.636 -0.191
F 3.334 -1.037 -0.155
C -0.573 0.290 0.107
H -1.325 -0.640 1.922
H -3.084 -1.152 -1.509
H -2.778 0.592 -1.376
C 0.845 -0.001 0.588
H -1.011 -1.506 -2.651
C -2.614 -0.385 -0.896
N -1.202 -0.690 -0.742
H -1.722 1.095 1.881
C -0.995 0.343 1.591
H 1.026 -1.074 0.632
F 3.949 0.969 -0.645
H -3.099 -0.378 0.078
C -0.549 -0.732 -2.041
F 3.430 0.455 1.384
H -0.625 0.227 -2.574
C 3.115 0.261 0.096
H 0.716 1.666 1.962
C 0.487 0.603 1.951
H 0.898 0.128 2.836
H -0.597 1.304 -0.327
H 0.506 -0.971 -1.920

Structure: CN(C)[C@H]1CC[C@@H]1OC(F)(F)F

18
C4H9BrO3S
H 0.619 -2.241 -1.494
H -0.250 -0.348 3.134
Br 0.180 1.160 -2.947
H -0.904 -0.534 -1.487
H 0.608 1.076 2.486
H 0.794 -0.522 1.687
H 2.270 -1.905 -0.915
O -1.889 -0.794 0.880
H -1.551 1.739 -0.650
O -2.080 1.455 1.926
C 1.420 -1.502 -1.455
C -0.682 1.224 -0.245
C 0.128 0.135 2.236
C -0.154 0.211 -1.227
H 1.718 -1.225 -2.466
S -1.299 0.461 1.253
O 0.993 -0.350 -0.736
H 0.078 1.958 0.018

Structure: CO[C@H](Br)CS(C)(=O)=O

18
C7H10O
H 1.658 -1.037 1.259
H -2.044 3.028 0.802
C -0.324 -1.386 0.438
H 1.828 -0.375 -1.219
H -0.123 -2.450 0.544
O -1.492 -0.403 -1.502
C -0.264 1.649 0.524
C 0.861 0.727 0.342
H 0.379 -0.303 2.226
H -1.337 -1.211 0.799
H -0.040 -1.753 -1.709
H -1.695 0.375 -0.973
C 0.693 -0.531 1.210
C 0.867 0.120 -1.069
C -1.218 2.374 0.669
H 0.719 0.845 -1.867
H 1.786 1.258 0.564
C -0.255 -0.926 -1.038

Structure: C#C[C@H]1CC[C@@H](O)C1